Relaxed molecules: calculated positions (Å); atoms in the order of the SMILES, hydrogens last

## O=C(O)CC1=CCC[C@H]1C(F)(F)F

Double bonds: O1=C2, C5=C6

Angles: O1–C2–O3 123°, O1–C2–C4 126°, O3–C2–C4 111°, C2–C4–C5 113°, C4–C5–C6 126°, C4–C5–C9 124°, C6–C5–C9 111°, C5–C6–C7 113°, C6–C7–C8 103°, C7–C8–C9 106°, C5–C9–C8 103°, C5–C9–C10 112°, C8–C9–C10 112°, C9–C10–F11 111°, C9–C10–F12 113°, C9–C10–F13 112°, F11–C10–F12 107°, F11–C10–F13 107°, F12–C10–F13 107°

atom	x (Å)	y (Å)	z (Å)
O1	-1.322	0.009	2.419
C2	-0.368	-0.723	2.471
O3	-0.125	-1.526	3.525
C4	0.692	-0.883	1.412
C5	0.511	0.047	0.258
C6	1.387	0.971	-0.143
C7	0.914	1.738	-1.343
C8	-0.577	1.364	-1.420
C9	-0.714	0.046	-0.634
C10	-0.740	-1.150	-1.556
F11	-1.830	-1.147	-2.332
F12	0.321	-1.191	-2.373
F13	-0.752	-2.308	-0.873
H14	-0.844	-1.376	4.152
H15	1.661	-0.724	1.885
H16	0.670	-1.928	1.096
H17	2.346	1.137	0.330
H18	1.060	2.812	-1.236
H19	1.461	1.425	-2.235
H20	-1.168	2.122	-0.909
H21	-0.947	1.283	-2.439
H22	-1.636	0.002	-0.056

## O=C1NC(=O)[C@H](CF)[C@H]1[SiH3]

Double bonds: O1=C2, C4=O5

Angles: O1–C2–N3 125°, O1–C2–C9 128°, N3–C2–C9 108°, C2–N3–C4 115°, N3–C4–O5 126°, N3–C4–C6 107°, O5–C4–C6 127°, C4–C6–C7 111°, C4–C6–C9 105°, C7–C6–C9 115°, C6–C7–F8 109°, C2–C9–C6 105°, C2–C9–Si10 111°, C6–C9–Si10 115°

C6 [C@H]: H12, C7, C9 anticlockwise seen from C4

atom	x (Å)	y (Å)	z (Å)
O1	-2.747	0.038	0.677
C2	-1.698	-0.016	0.088
N3	-1.567	-0.045	-1.293
C4	-0.267	-0.121	-1.746
O5	0.076	-0.204	-2.896
C6	0.644	-0.056	-0.525
C7	1.644	-1.191	-0.543
F8	0.970	-2.395	-0.401
C9	-0.308	-0.057	0.682
Si10	-0.041	1.359	1.896
H11	-2.363	-0.051	-1.910
H12	1.211	0.875	-0.614
H13	2.175	-1.212	-1.492
H14	2.347	-1.104	0.284
H15	-0.234	-0.999	1.231
H16	-0.921	1.230	3.066
H17	-0.295	2.626	1.184
H18	1.374	1.318	2.313

## CC(=O)C[C@H](NC(C)=O)C(=O)O

Double bonds: C2=O3, C7=O9, C10=O11

Angles: C1–C2–O3 122°, C1–C2–C4 117°, O3–C2–C4 120°, C2–C4–C5 113°, C4–C5–N6 111°, C4–C5–C10 110°, N6–C5–C10 112°, C5–N6–C7 122°, N6–C7–C8 117°, N6–C7–O9 122°, C8–C7–O9 122°, C5–C10–O11 122°, C5–C10–O12 115°, O11–C10–O12 123°

C5 [C@H]: H18, N6, C10 anticlockwise seen from C4

atom	x (Å)	y (Å)	z (Å)
C1	-2.021	-1.258	2.470
C2	-0.806	-0.916	1.667
O3	0.134	-0.301	2.137
C4	-0.759	-1.405	0.228
C5	-0.360	-0.322	-0.765
N6	0.952	0.218	-0.445
C7	1.682	0.884	-1.358
C8	3.039	1.356	-0.922
O9	1.254	1.100	-2.495
C10	-1.428	0.779	-0.810
O11	-2.373	0.787	-0.064
O12	-1.241	1.708	-1.738
H13	-2.201	-2.333	2.429
H14	-1.895	-0.938	3.499
H15	-2.877	-0.761	2.017
H16	-1.725	-1.809	-0.063
H17	-0.022	-2.210	0.185
H18	-0.295	-0.751	-1.767
H19	1.215	0.193	0.530
H20	3.287	1.043	0.088
H21	3.777	0.966	-1.618
H22	3.064	2.441	-0.985
H23	-0.399	1.528	-2.218